Bond strengths (computed, isolated molecules, 298.15 K, some bonds left out, from a machine-learned potential, ±2 kJ/mol):

**COCC(=O)OC(=O)CC(=O)OC**

bond: radicals formed; bond dissociation enthalpy (kJ/mol)
C-O: COCC(=O)OC(=O)C[C]=O + methoxy radical (C[O]); 425
C-H: [CH2]OC(=O)CC(=O)OC(=O)COC + hydrogen atom ([H]); 420
C-H: [CH2]OCC(=O)OC(=O)CC(=O)OC + hydrogen atom ([H]); 410
C-H: COCC(=O)OC(=O)[CH]C(=O)OC + hydrogen atom ([H]); 395
C-O: COCC([O])=O + COC(=O)C[C]=O; 387
C-O: COC[C]=O + COC(=O)CC([O])=O; 383
C-O: COCC(=O)OC(=O)CC([O])=O + methyl radical ([CH3]); 379
C-C: [CH2]C(=O)OC(=O)COC + CO[C]=O; 369
C-H: CO[CH]C(=O)OC(=O)CC(=O)OC + hydrogen atom ([H]); 362
C-C: [CH2]OC + COC(=O)CC(=O)O[C]=O; 361
C-C: COCC(=O)O[C]=O + [CH2]C(=O)OC; 357
C-O: methyl radical ([CH3]) + COC(=O)CC(=O)OC(=O)C[O]; 357
C-O: methoxy radical (C[O]) + [CH2]C(=O)OC(=O)CC(=O)OC; 333

**COCC(=O)OC(=O)CN**

N-H: COCC(=O)OC(=O)C[NH] + hydrogen atom ([H]); 424
C-H: [CH2]OCC(=O)OC(=O)CN + hydrogen atom ([H]); 407
C-O: COCC([O])=O + NC[C]=O; 382
C-H: CO[CH]C(=O)OC(=O)CN + hydrogen atom ([H]); 360
C-C: [CH2]OC + NCC(=O)O[C]=O; 356
C-C: COCC(=O)O[C]=O + [CH2]N; 353
C-O: methyl radical ([CH3]) + NCC(=O)OC(=O)C[O]; 353
C-N: [CH2]C(=O)OC(=O)COC + amino radical ([NH2]); 346
C-H: COCC(=O)OC(=O)[CH]N + hydrogen atom ([H]); 339
C-O: methoxy radical (C[O]) + [CH2]C(=O)OC(=O)CN; 336

**COCCC(=O)OC(=O)CCC(C)=O**

C-H: [CH2]OCCC(=O)OC(=O)CCC(C)=O + hydrogen atom ([H]); 407
C-H: [CH2]C(=O)CCC(=O)OC(=O)CCOC + hydrogen atom ([H]); 407
C-H: CO[CH]CC(=O)OC(=O)CCC(C)=O + hydrogen atom ([H]); 399
C-H: COCCC(=O)OC(=O)[CH]CC(C)=O + hydrogen atom ([H]); 395
C-H: COC[CH]C(=O)OC(=O)CCC(C)=O + hydrogen atom ([H]); 392
C-H: COCCC(=O)OC(=O)C[CH]C(C)=O + hydrogen atom ([H]); 387
C-C: COCCC(=O)O[C]=O + [CH2]CC(C)=O; 384
C-O: COCC[C]=O + CC(=O)CCC([O])=O; 382
C-O: COCCC([O])=O + CC(=O)CC[C]=O; 381
C-C: [CH2]COC + CC(=O)CCC(=O)O[C]=O; 380
C-C: COCCC(=O)OC(=O)CC[C]=O + methyl radical ([CH3]); 363
C-C: [CH2]CC(=O)OC(=O)CCOC + acetyl radical (C[C]=O); 358
C-O: methoxy radical (C[O]) + [CH2]CC(=O)OC(=O)CCC(C)=O; 358
C-O: methyl radical ([CH3]) + CC(=O)CCC(=O)OC(=O)CC[O]; 351
C-C: [CH2]OC + [CH2]C(=O)OC(=O)CCC(C)=O; 341
C-C: [CH2]C(=O)OC(=O)CCOC + [CH2]C(C)=O; 340

**COCCC(=O)OC(=O)CF**

C-F: [CH2]C(=O)OC(=O)CCOC + fluorine atom ([F]); 434
C-H: [CH2]OCCC(=O)OC(=O)CF + hydrogen atom ([H]); 406
C-H: CO[CH]CC(=O)OC(=O)CF + hydrogen atom ([H]); 400
C-H: COC[CH]C(=O)OC(=O)CF + hydrogen atom ([H]); 398
C-H: COCCC(=O)OC(=O)[CH]F + hydrogen atom ([H]); 389
C-O: COCC[C]=O + [O]C(=O)CF; 388
C-C: [CH2]COC + O=[C]OC(=O)CF; 387
C-O: COCCC([O])=O + O=[C]CF; 377
C-C: COCCC(=O)O[C]=O + [CH2]F; 368
C-O: methoxy radical (C[O]) + [CH2]CC(=O)OC(=O)CF; 359
C-O: methyl radical ([CH3]) + [O]CCC(=O)OC(=O)CF; 354
C-C: [CH2]OC + [CH2]C(=O)OC(=O)CF; 349